Calculated bonds broken and formed (gas phase, 298.15 K, bond dissociation enthalpies in kJ/mol, machine-learned potential, ±3 kJ/mol)

CC(=O)NCS(=O)(=O)NCc1ccccc1 + Cl -> Clc1ccccc1 + CNS(=O)(=O)CNC(C)=O; broken C-C in CC(=O)NCS(=O)(=O)NCc1ccccc1 415.7, Cl-H in Cl 431.1; formed C-Cl in Clc1ccccc1 405.4, C-H in CNS(=O)(=O)CNC(C)=O 403.2; ΔH 846.8 - 808.6 = 38.2 kJ/mol